**Vibrations (calculated, gas phase, harmonic)**

**CC(=O)c1cccc(CCc2ncccc2/C(=N\O)C(F)(F)F)c1, C17H15F3N2O2**

Frequencies (harmonic, cm-1): 25, 30, 36, 41, 63, 73, 93, 114, 127, 139, 154, 164, 190, 197, 217, 236, 288, 306, 321, 340, 373, 384, 407, 414, 429, 466, 489, 498, 516, 522, 546, 561, 596, 603, 622, 640, 686, 701, 708, 714, 733, 745, 758, 798, 814, 831, 853, 910, 939, 959, 968, 973, 995, 997, 1000, 1005, 1018, 1027, 1046, 1048, 1088, 1108, 1114, 1132, 1168, 1185, 1193, 1209, 1220, 1235, 1244, 1256, 1256, 1302, 1311, 1322, 1348, 1378, 1384, 1393, 1400, 1444, 1469, 1474, 1475, 1479, 1486, 1490, 1492, 1522, 1613, 1632, 1633, 1651, 1691, 1720, 3038, 3049, 3049, 3101, 3119, 3122, 3168, 3174, 3181, 3193, 3194, 3196, 3207, 3214, 3623
Zero-point energy: 775 kJ/mol
Entropy at 298.15 K (vibrations below 60 cm^-1 counted as 60): 634.2 J/(mol K)
Rotational constants (GHz): 0.361, 0.175, 0.142

**C/C(N)=C\[Si](C)(C)C, C6H15NSi**

Frequencies (harmonic, cm-1): 57, 87, 119, 138, 159, 160, 172, 198, 203, 214, 254, 299, 362, 396, 463, 499, 595, 627, 675, 695, 698, 721, 767, 793, 817, 860, 862, 867, 917, 1016, 1062, 1142, 1230, 1285, 1286, 1294, 1376, 1431, 1456, 1460, 1461, 1469, 1470, 1478, 1490, 1494, 1648, 1683, 3025, 3025, 3026, 3034, 3089, 3095, 3105, 3106, 3109, 3110, 3112, 3112, 3162, 3563, 3672
Zero-point energy: 522 kJ/mol
Entropy at 298.15 K (vibrations below 60 cm^-1 counted as 60): 453.2 J/(mol K)
Rotational constants (GHz): 2.447, 0.981, 0.902

**O=C(C[C@H]1CCC[C@H]1Br)[C@@H]1CS[C@H]2CNCO[C@@H]12, C13H20BrNO2S**

Frequencies (harmonic, cm-1): 16, 19, 42, 58, 87, 102, 115, 124, 146, 187, 203, 223, 267, 289, 301, 330, 337, 388, 428, 442, 466, 518, 564, 579, 592, 624, 635, 693, 713, 759, 779, 802, 828, 855, 859, 875, 905, 913, 939, 945, 964, 968, 979, 1007, 1020, 1025, 1048, 1060, 1089, 1092, 1106, 1134, 1141, 1150, 1170, 1175, 1193, 1202, 1216, 1232, 1246, 1254, 1259, 1263, 1280, 1292, 1299, 1330, 1334, 1337, 1349, 1353, 1361, 1364, 1379, 1388, 1395, 1417, 1419, 1450, 1487, 1491, 1494, 1501, 1504, 1514, 1517, 1764, 3020, 3022, 3026, 3039, 3049, 3054, 3062, 3068, 3073, 3074, 3079, 3084, 3099, 3111, 3118, 3129, 3139, 3144, 3165, 3522
Zero-point energy: 850 kJ/mol
Entropy at 298.15 K (vibrations below 60 cm^-1 counted as 60): 568.0 J/(mol K)
Rotational constants (GHz): 0.588, 0.148, 0.134

**O=C(C[C@H]1CCC[C@H]1Br)[C@@H]1CS[C@@H]2CNCO[C@H]21, C13H20BrNO2S**

Frequencies (harmonic, cm-1): 17, 21, 43, 55, 88, 100, 119, 124, 146, 185, 209, 221, 266, 301, 310, 330, 367, 381, 423, 442, 449, 501, 518, 564, 597, 626, 630, 689, 702, 750, 774, 802, 847, 854, 871, 878, 908, 916, 946, 961, 966, 977, 984, 1012, 1022, 1039, 1057, 1070, 1090, 1105, 1121, 1132, 1141, 1143, 1174, 1184, 1194, 1202, 1223, 1233, 1246, 1255, 1262, 1266, 1281, 1290, 1299, 1330, 1332, 1334, 1352, 1352, 1356, 1369, 1384, 1389, 1399, 1417, 1422, 1449, 1487, 1494, 1495, 1500, 1506, 1508, 1517, 1765, 2966, 3019, 3026, 3027, 3036, 3038, 3050, 3056, 3065, 3070, 3074, 3087, 3099, 3115, 3118, 3128, 3147, 3147, 3166, 3533
Zero-point energy: 850 kJ/mol
Entropy at 298.15 K (vibrations below 60 cm^-1 counted as 60): 568.1 J/(mol K)
Rotational constants (GHz): 0.628, 0.138, 0.121

**O=C(C[C@H]1CCC[C@@H]1Br)[C@H]1CS[C@H]2CNCO[C@H]21, C13H20BrNO2S**

Frequencies (harmonic, cm-1): 19, 20, 42, 52, 71, 106, 115, 131, 146, 160, 165, 217, 268, 277, 291, 342, 381, 385, 401, 414, 478, 535, 543, 573, 612, 635, 666, 690, 734, 762, 771, 800, 835, 853, 866, 869, 888, 918, 929, 942, 967, 971, 992, 998, 1023, 1030, 1038, 1068, 1082, 1112, 1124, 1147, 1150, 1165, 1169, 1178, 1194, 1198, 1227, 1242, 1250, 1257, 1264, 1280, 1285, 1292, 1318, 1319, 1328, 1329, 1341, 1347, 1352, 1363, 1369, 1371, 1390, 1417, 1421, 1458, 1488, 1491, 1495, 1502, 1509, 1511, 1522, 1758, 3009, 3015, 3018, 3031, 3040, 3051, 3060, 3061, 3068, 3070, 3071, 3081, 3085, 3103, 3107, 3125, 3134, 3138, 3144, 3514
Zero-point energy: 849 kJ/mol
Entropy at 298.15 K (vibrations below 60 cm^-1 counted as 60): 572.6 J/(mol K)
Rotational constants (GHz): 0.569, 0.137, 0.125

**O=C(C[C@H]1CCC[C@@H]1Br)[C@H]1CS[C@H]2CNCO[C@@H]21, C13H20BrNO2S**

Frequencies (harmonic, cm-1): 22, 24, 29, 57, 76, 96, 105, 126, 136, 148, 188, 250, 263, 290, 311, 359, 372, 380, 396, 435, 442, 475, 514, 531, 600, 626, 638, 694, 738, 760, 772, 788, 838, 871, 874, 884, 908, 929, 941, 966, 972, 980, 988, 1018, 1031, 1042, 1060, 1069, 1100, 1120, 1126, 1138, 1140, 1143, 1171, 1184, 1197, 1208, 1224, 1232, 1254, 1259, 1269, 1274, 1283, 1296, 1309, 1326, 1331, 1339, 1342, 1349, 1352, 1358, 1383, 1384, 1404, 1416, 1422, 1480, 1491, 1495, 1496, 1498, 1505, 1508, 1520, 1766, 2976, 3024, 3030, 3036, 3038, 3049, 3051, 3064, 3064, 3073, 3083, 3084, 3101, 3106, 3115, 3122, 3131, 3141, 3143, 3532
Zero-point energy: 850 kJ/mol
Entropy at 298.15 K (vibrations below 60 cm^-1 counted as 60): 573.1 J/(mol K)
Rotational constants (GHz): 0.464, 0.163, 0.150